**Conformers of Nc1ccc(COC(=O)/C=C\CC(=O)O)cc1, computed (gas phase, atoms numbered as in the SMILES, hydrogens last, machine-learned potential, ±0.4 kJ/mol)**

conformer,shape,ΔE (kJ/mol)
1,H18-N1-C2-C3 26°; C4-C5-C6-O7 -76°; C5-C6-O7-C8 -82°; C6-O7-C8-O9 -2°; O7-C8-C10-C11 -157°; hydrogen bond O15-H···O9 1.76 Å,0.0
2,H18-N1-C2-C3 -26°; C4-C5-C6-O7 -75°; C5-C6-O7-C8 -79°; C6-O7-C8-O9 -3°; O7-C8-C10-C11 -155°; hydrogen bond O15-H···O9 1.77 Å,0.1
3,H18-N1-C2-C3 -158°; C4-C5-C6-O7 -80°; C5-C6-O7-C8 -81°; C6-O7-C8-O9 -4°; O7-C8-C10-C11 161°; hydrogen bond O15-H···O9 1.77 Å,0.6
4,H18-N1-C2-C3 -26°; C4-C5-C6-O7 -88°; C5-C6-O7-C8 177°; C6-O7-C8-O9 0°; O7-C8-C10-C11 -159°; hydrogen bond O15-H···O9 1.77 Å,3.1
5,H18-N1-C2-C3 157°; C4-C5-C6-O7 -89°; C5-C6-O7-C8 177°; C6-O7-C8-O9 0°; O7-C8-C10-C11 -180°,5.9